A distorted molecule, computed positions (Å) and forces (eV/Å, ±0.009). Atoms in the order of the SMILES, hydrogens last

C=CC/C(CCCl)=N\O

Energy above the relaxed shape: 0.881 eV

{"atoms": ["C", "C", "C", "C", "C", "C", "Cl", "N", "O", "H", "H", "H", "H", "H", "H", "H", "H", "H", "H"],
 "positions": [[2.226, -0.162, 1.829], [1.578, 0.75, 1.092], [1.242, 0.528, -0.326], [-0.196, 0.357, -0.582], [-0.689, -1.059, -0.62], [-2.27, -1.284, -0.604], [-2.64, -2.962, -0.591], [-1.095, 1.262, -0.697], [-0.474, 2.517, -0.504], [2.351, 0.069, 2.949], [2.666, -0.973, 1.357], [1.167, 1.591, 1.517], [1.82, -0.317, -0.754], [1.428, 1.451, -0.938], [-0.247, -1.595, -1.499], [-0.284, -1.641, 0.34], [-2.596, -0.767, 0.282], [-2.647, -0.823, -1.54], [-1.288, 3.126, -0.685]],
 "forces": [[-0.658, 2.691, 2.271], [0.558, -2.146, -0.165], [1.046, 1.321, -1.932], [-1.841, -1.768, 0.401], [-0.299, -2.378, 1.143], [2.564, 2.147, -1.221], [-0.303, -1.049, 0.136], [1.034, -0.088, 0.278], [-2.902, 2.184, -0.707], [0.051, -0.749, -1.932], [0.714, -1.619, -0.383], [-0.816, 1.797, 1.024], [-0.445, 0.439, 0.25], [0.615, -0.682, 0.576], [-0.333, 0.379, 0.67], [-0.599, 1.287, -1.927], [-0.68, -0.053, 0.104], [-0.173, -0.278, 0.855], [2.468, -1.432, 0.555]]}